**Deprotonation enthalpies, calculated (gas phase, 298.15 K, ±0.5 kcal/mol)**

**CC(C)c1ccc2c(C3CC3)c[nH]c2c1**

{"ion_formed": "CC(C)c1ccc2c(C3CC3)c[n-]c2c1", "atom": "N", "deprotonation_enthalpy_kcal_per_mol": 349.1}

**CCc1cc(N(C)C)[nH]n1**

{"ion_formed": "CCc1cc(N(C)C)[n-]n1", "atom": "N", "deprotonation_enthalpy_kcal_per_mol": 352.8}

**CCCNC(=O)C(CCC)C(F)(F)F**

{"ion_formed": "CCC[N-]C(=O)C(CCC)C(F)(F)F", "atom": "N", "deprotonation_enthalpy_kcal_per_mol": 349.8}
{"ion_formed": "CCCNC(=O)[C-](CCC)C(F)(F)F", "atom": "C", "deprotonation_enthalpy_kcal_per_mol": 358.0}

**C1CSC2CCCNCCC2C1**

{"ion_formed": "C1CSC2CCC[N-]CCC2C1", "atom": "N", "deprotonation_enthalpy_kcal_per_mol": 384.1}

**COC(=O)C1CC(SC)CCC1=O**

{"ion_formed": "COC(=O)[C-]1CC(SC)CCC1=O", "atom": "C", "deprotonation_enthalpy_kcal_per_mol": 344.4}
{"ion_formed": "COC(=O)C1CC(SC)C[CH-]C1=O", "atom": "C", "deprotonation_enthalpy_kcal_per_mol": 358.2}

**CN(C)CC=CC(=O)CC(C)(C)C**

{"ion_formed": "CN(C)CC=CC(=O)[CH-]C(C)(C)C", "atom": "C", "deprotonation_enthalpy_kcal_per_mol": 357.6}

**NC(C(=O)OC[N+](=O)[O-])[N+](=O)[O-]**

{"ion_formed": "N[C-](C(=O)OC[N+](=O)[O-])[N+](=O)[O-]", "atom": "C", "deprotonation_enthalpy_kcal_per_mol": 329.6}
{"ion_formed": "NC(C(=O)O[CH-][N+](=O)[O-])[N+](=O)[O-]", "atom": "C", "deprotonation_enthalpy_kcal_per_mol": 342.3}

**NC(=O)c1cc[nH]c(=O)c1**

{"ion_formed": "NC(=O)c1cc[n-]c(=O)c1", "atom": "N", "deprotonation_enthalpy_kcal_per_mol": 340.5}
{"ion_formed": "[NH-]C(=O)c1cc[nH]c(=O)c1", "atom": "N", "deprotonation_enthalpy_kcal_per_mol": 345.7}

**NNc1nnnn1CO**

{"ion_formed": "NNc1nnnn1C[O-]", "atom": "O", "deprotonation_enthalpy_kcal_per_mol": 339.4}
{"ion_formed": "N[N-]c1nnnn1CO", "atom": "N", "deprotonation_enthalpy_kcal_per_mol": 339.7}

**CCN1CCC(C(C)C)CC1=O**

{"ion_formed": "CCN1CCC(C(C)C)[CH-]C1=O", "atom": "C", "deprotonation_enthalpy_kcal_per_mol": 374.7}